**Interaction energies (calculated, gas phase, molecules kept rigid in the shapes that they have in contact, zero with the same shapes far apart, ±0.1 kcal/mol)**

NN1CC1 and chloromethane (CCl), H···Cl:

distance (Å)	interaction energy (kcal/mol)
2.32	-2.1
2.52	-4.1
2.72	-4.5
2.92	-4.3
3.12	-3.7
3.42	-2.9
3.72	-2.1
4.22	-1.3
4.72	-0.8
5.72	-0.3
6.72	-0.1
8.72	0.0

CBP(C)C and fluorobenzene (Fc1ccccc1), P···C:

distance (Å)	interaction energy (kcal/mol)
3.34	-1.8
3.54	-3.4
3.74	-3.8
3.94	-3.6
4.14	-3.1
4.44	-2.4
4.74	-1.8
5.24	-1.1
5.74	-0.7
6.74	-0.3
7.74	-0.1
9.74	-0.1

OCCSCO and hydrogen sulfide (S), H···S:

distance (Å)	interaction energy (kcal/mol)
2.13	-3.9
2.33	-6.1
2.53	-6.6
2.73	-6.3
2.93	-5.7
3.23	-4.5
3.53	-3.5
4.03	-2.2
4.53	-1.4
5.53	-0.6
6.53	-0.3
8.53	-0.1

C/C(O)=C/S and hydrogen cyanide (C#N), S···H:

distance (Å)	interaction energy (kcal/mol)
2.26	-1.5
2.46	-2.9
2.66	-3.2
2.86	-3.1
3.06	-2.7
3.36	-2.1
3.66	-1.6
4.16	-1.0
4.66	-0.7
5.66	-0.3
6.66	-0.1
8.66	-0.1

C[SiH2]C(C)=O and acetaldehyde (CC=O), Si···O:

distance (Å)	interaction energy (kcal/mol)
2.81	-3.6
3.01	-5.8
3.21	-6.4
3.41	-6.1
3.61	-5.4
3.91	-4.3
4.21	-3.3
4.71	-2.1
5.21	-1.4
6.21	-0.6
7.21	-0.3
9.21	-0.1

C[C@@H]([SiH3])CO and c1cnc[nH]1, H···N:

distance (Å)	interaction energy (kcal/mol)
1.50	-3.9
1.70	-8.9
1.90	-9.9
2.10	-9.4
2.30	-8.2
2.60	-6.3
2.90	-4.7
3.40	-3.0
3.90	-1.9
4.90	-0.9
5.90	-0.5
7.90	-0.2